Calculated bond lengths and angles (isolated molecules, atoms numbered as in the SMILES, hydrogens last)

**C#C[C@@H](Cl)CCc1ccc(Cl)cc1**

| bond | length (Å) |
| --- | --- |
| C1#C2 | 1.204 |
| C2-C3 | 1.454 |
| C3-Cl4 | 1.804 |
| C3-C5 | 1.523 |
| C5-C6 | 1.529 |
| C6-C7 | 1.504 |
| C7:C8 | 1.396 |
| C8:C9 | 1.389 |
| C9:C10 | 1.389 |
| C10-Cl11 | 1.731 |
| C10:C12 | 1.387 |
| C12:C13 | 1.391 |
| C13:C7 | 1.394 |
| C1-H14 | 1.062 |
| C3-H15 | 1.088 |
| C5-H16 | 1.092 |
| C5-H17 | 1.090 |
| C6-H18 | 1.089 |
| C6-H19 | 1.091 |
| C8-H20 | 1.083 |
| C9-H21 | 1.080 |
| C12-H22 | 1.080 |
| C13-H23 | 1.082 |

| angle | value (degrees) |
| --- | --- |
| C1-C2-C3 | 177.9 |
| C2-C3-Cl4 | 109.4 |
| C2-C3-C5 | 111.9 |
| Cl4-C3-C5 | 110.4 |
| C3-C5-C6 | 113.7 |
| C5-C6-C7 | 112.6 |
| C6-C7-C8 | 120.5 |
| C6-C7-C13 | 121.0 |
| C8-C7-C13 | 118.4 |
| C7-C8-C9 | 121.3 |
| C8-C9-C10 | 119.0 |
| C9-C10-Cl11 | 119.5 |
| C9-C10-C12 | 121.0 |
| Cl11-C10-C12 | 119.5 |

**C#CC[C@@H](Cl)CCCCl**

| bond | length (Å) |
| --- | --- |
| C1#C2 | 1.205 |
| C2-C3 | 1.460 |
| C3-C4 | 1.526 |
| C4-Cl5 | 1.798 |
| C4-C6 | 1.516 |
| C6-C7 | 1.523 |
| C7-C8 | 1.514 |
| C8-Cl9 | 1.793 |
| C1-H10 | 1.062 |
| C3-H11 | 1.093 |
| C3-H12 | 1.090 |
| C4-H13 | 1.088 |
| C6-H14 | 1.090 |
| C6-H15 | 1.093 |
| C7-H16 | 1.090 |
| C7-H17 | 1.092 |
| C8-H18 | 1.085 |
| C8-H19 | 1.086 |

| angle | value (degrees) |
| --- | --- |
| C1-C2-C3 | 179.6 |
| C2-C3-C4 | 113.9 |
| C3-C4-Cl5 | 109.5 |
| C3-C4-C6 | 113.0 |
| Cl5-C4-C6 | 110.6 |
| C4-C6-C7 | 114.8 |
| C6-C7-C8 | 114.7 |
| C7-C8-Cl9 | 111.9 |

**C#CC[C@@H](Cl)CCCOC**

| bond | length (Å) |
| --- | --- |
| C1#C2 | 1.205 |
| C2-C3 | 1.461 |
| C3-C4 | 1.527 |
| C4-Cl5 | 1.800 |
| C4-C6 | 1.514 |
| C6-C7 | 1.520 |
| C7-C8 | 1.511 |
| C8-O9 | 1.411 |
| O9-C10 | 1.407 |
| C1-H11 | 1.061 |
| C3-H12 | 1.091 |
| C3-H13 | 1.089 |
| C4-H14 | 1.089 |
| C6-H15 | 1.091 |
| C6-H16 | 1.094 |
| C7-H17 | 1.091 |
| C7-H18 | 1.092 |
| C8-H19 | 1.096 |
| C8-H20 | 1.099 |
| C10-H21 | 1.095 |
| C10-H22 | 1.086 |
| C10-H23 | 1.094 |

| angle | value (degrees) |
| --- | --- |
| C1-C2-C3 | 178.1 |
| C2-C3-C4 | 111.3 |
| C3-C4-Cl5 | 107.5 |
| C3-C4-C6 | 113.1 |
| Cl5-C4-C6 | 110.2 |
| C4-C6-C7 | 113.8 |
| C6-C7-C8 | 112.1 |
| C7-C8-O9 | 108.9 |
| C8-O9-C10 | 111.5 |

**C#CC[C@@H](Cl)CC[N+](=O)[O-]**

| bond | length (Å) |
| --- | --- |
| C1#C2 | 1.205 |
| C2-C3 | 1.461 |
| C3-C4 | 1.525 |
| C4-Cl5 | 1.796 |
| C4-C6 | 1.518 |
| C6-C7 | 1.509 |
| C7-N8 | 1.503 |
| N8=O9 | 1.222 |
| N8-O10 | 1.218 |
| C1-H11 | 1.062 |
| C3-H12 | 1.089 |
| C3-H13 | 1.092 |
| C4-H14 | 1.087 |
| C6-H15 | 1.091 |
| C6-H16 | 1.090 |
| C7-H17 | 1.085 |
| C7-H18 | 1.088 |

| angle | value (degrees) |
| --- | --- |
| C1-C2-C3 | 179.3 |
| C2-C3-C4 | 113.6 |
| C3-C4-Cl5 | 109.7 |
| C3-C4-C6 | 112.4 |
| Cl5-C4-C6 | 110.0 |
| C4-C6-C7 | 114.4 |
| C6-C7-N8 | 112.9 |
| C7-N8-O9 | 118.4 |
| C7-N8-O10 | 116.4 |
| O9-N8-O10 | 125.2 |

**C#CCC[C@@H](Cl)[S@](C)=O**

| bond | length (Å) |
| --- | --- |
| C1#C2 | 1.205 |
| C2-C3 | 1.462 |
| C3-C4 | 1.530 |
| C4-C5 | 1.513 |
| C5-Cl6 | 1.781 |
| C5-S7 | 1.829 |
| S7-C8 | 1.795 |
| S7=O9 | 1.481 |
| C1-H10 | 1.062 |
| C3-H11 | 1.090 |
| C3-H12 | 1.090 |
| C4-H13 | 1.091 |
| C4-H14 | 1.091 |
| C5-H15 | 1.090 |
| C8-H16 | 1.088 |
| C8-H17 | 1.087 |
| C8-H18 | 1.087 |

| angle | value (degrees) |
| --- | --- |
| C1-C2-C3 | 177.7 |
| C2-C3-C4 | 112.1 |
| C3-C4-C5 | 112.7 |
| C4-C5-Cl6 | 111.8 |
| C4-C5-S7 | 108.9 |
| Cl6-C5-S7 | 108.2 |
| C5-S7-C8 | 96.6 |
| C5-S7-O9 | 105.0 |
| C8-S7-O9 | 106.4 |

**C#CCCC[C@@H](Cl)C#N**

| bond | length (Å) |
| --- | --- |
| C1#C2 | 1.206 |
| C2-C3 | 1.462 |
| C3-C4 | 1.532 |
| C4-C5 | 1.522 |
| C5-C6 | 1.524 |
| C6-Cl7 | 1.791 |
| C6-C8 | 1.462 |
| C8#N9 | 1.156 |
| C1-H10 | 1.062 |
| C3-H11 | 1.090 |
| C3-H12 | 1.092 |
| C4-H13 | 1.090 |
| C4-H14 | 1.089 |
| C5-H15 | 1.090 |
| C5-H16 | 1.092 |
| C6-H17 | 1.088 |

| angle | value (degrees) |
| --- | --- |
| C1-C2-C3 | 177.8 |
| C2-C3-C4 | 112.8 |
| C3-C4-C5 | 114.0 |
| C4-C5-C6 | 113.8 |
| C5-C6-Cl7 | 111.6 |
| C5-C6-C8 | 110.9 |
| Cl7-C6-C8 | 108.8 |
| C6-C8-N9 | 177.9 |